Computed deprotonation enthalpies of CC(C)CNS(=O)(=O)CS(C)(=O)=O (isolated molecules, 298.15 K, ±0.02 eV)

ion formed: atom; deprotonation enthalpy (eV)
CC(C)C[N-]S(=O)(=O)CS(C)(=O)=O: N; 14.531
CC(C)CNS(=O)(=O)[CH-]S(C)(=O)=O: C; 14.596
[CH2-]S(=O)(=O)CS(=O)(=O)NCC(C)C: C; 15.299